# Calculated electron affinities of radicals (gas phase, 298.15 K, ±2 kJ/mol)

radical,anion,electron affinity (kJ/mol)
CC(C)(C)CC=NC[NH],CC(C)(C)CC=NC[NH-],103
CC(C)(C)CC=NC[O],CC(C)(C)CC=NC[O-],222
CC(C)(C)CC=NC[S],CC(C)(C)CC=NC[S-],218
CC(C)(C)CC=N[CH]S(C)(=O)=O,CC(C)(C)CC=N[CH-]S(C)(=O)=O,206
[CH2]S(=O)(=O)CN=CCC(C)(C)C,[CH2-]S(=O)(=O)CN=CCC(C)(C)C,228
CC(C)(C)CN=C[CH]C#N,CC(C)(C)CN=C[CH-]C#N,235
CC(C)(C)CN=C[CH]C(N)=O,CC(C)(C)CN=C[CH-]C(N)=O,216
CC(C)(C)CN=CCC([NH])=O,CC(C)(C)CN=CCC([NH-])=O,298
CC(C)(C)CN=C[CH]C=O,CC(C)(C)CN=C[CH-]C=O,237